Distorted molecules: computed positions (Å), displacements from the relaxed shape (Å), forces (eV/Å, ±0.009) and work on the way back, half of force times distance (eV); atoms in the order of the SMILES, hydrogens last

COC/C=C/C(=O)OCc1ccc([N+](=O)[O-])cc1

atom  x (Å)  y (Å)  z (Å)  dx (Å)  dy (Å)  dz (Å)  Fx (eV/Å)  Fy (eV/Å)  Fz (eV/Å)  work (eV)
C1    -0.77  -1.26  -5.73  0.04    -0.05   -0.03   -3.62      0.79       2.24       0.13
O2    -0.47  -0.68  -4.45  -0.01   -0.02   0.00    -0.03      -0.20      -0.34      0.00
C3    0.81   -1.07  -4.04  0.00    0.01    0.00    -0.33      -0.69      -0.72      0.00
C4    1.14   -0.49  -2.75  -0.01   -0.01   -0.03   -0.79      1.49       1.79       0.03
C5    0.36   0.37   -2.04  -0.02   0.00    0.01    0.50       -0.59      -1.33      0.01
C6    0.83   0.92   -0.77  0.01    0.03    -0.02   2.19       -2.07      1.41       0.03
O7    1.87   0.57   -0.17  0.02    -0.05   0.01    -2.17      1.24       -1.31      0.06
O8    -0.09  1.73   -0.24  0.00    -0.02   0.00    -0.26      0.58       0.15       0.01
C9    0.24   2.25   1.05   0.00    -0.03   0.00    0.87       1.26       -0.16      0.02
C10   -0.03  1.29   2.14   0.01    0.00    0.00    -1.41      -0.66      -0.64      0.01
C11   -1.22  0.55   2.11   0.00    0.01    -0.02   0.72       -0.90      1.82       0.02
C12   -1.50  -0.36  3.15   0.00    0.00    0.00    0.29       -0.06      -0.11      0.00
C13   -0.56  -0.50  4.18   0.02    -0.02   -0.01   -0.33      0.86       -0.18      0.01
N14   -0.86  -1.41  5.29   0.01    0.02    0.02    -2.96      -1.01      -2.34      0.05
O15   -1.92  -2.07  5.24   -0.01   0.00    0.04    0.62       0.85       -0.34      0.01
O16   -0.09  -1.53  6.16   -0.03   -0.02   -0.02   2.58       0.14       2.46       0.06
C17   0.59   0.29   4.22   0.00    0.04    -0.01   -0.43      -1.69      0.98       0.04
C18   0.84   1.13   3.18   -0.02   0.00    -0.01   1.92       1.26       0.25       0.02
H19   -1.79  -0.82  -5.96  0.02    0.04    -0.02   1.27       -0.89      0.06       0.01
H20   -0.11  -0.92  -6.42  0.01    -0.03   0.06    1.96       0.63       -2.06      0.06
H21   -0.83  -2.35  -5.66  -0.01   -0.04   0.00    0.11       -0.15      -0.10      0.00
H22   1.56   -0.77  -4.78  -0.01   0.01    0.00    0.12       0.01       -0.05      0.00
H23   0.84   -2.17  -3.98  -0.01   0.00    -0.01   0.17       0.09       0.07       0.00
H24   2.08   -0.76  -2.31  -0.03   0.01    -0.02   0.40       -0.11      0.09       0.01
H25   -0.61  0.69   -2.41  -0.03   0.00    0.02    0.27       -0.09      0.08       0.00
H26   -0.40  3.15   1.20   0.00    -0.01   0.05    0.29       -0.45      -0.31      0.01
H27   1.30   2.56   1.06   0.02    -0.02   0.00    -0.68      -0.14      0.01       0.01
H28   -1.91  0.61   1.32   0.00    -0.04   0.01    -0.68      0.33       -1.04      0.01
H29   -2.39  -0.99  3.16   0.01    -0.04   0.00    0.34       0.39       -0.09      0.01
H30   1.30   0.13   5.03   0.02    0.02    -0.02   -0.16      0.18       -0.12      0.00
H31   1.80   1.69   3.21   0.02    0.00    0.02    -0.79      -0.37      -0.17      0.01

Sum of the work: 0.62 eV. Energy above the relaxed shape: 0.61 eV

C#CC[C@](N)(O)OC(C)=O

atom  x (Å)  y (Å)  z (Å)  dx (Å)  dy (Å)  dz (Å)  Fx (eV/Å)  Fy (eV/Å)  Fz (eV/Å)  work (eV)
C1    2.92   -0.37  0.84   0.01    -0.01   -0.04   -4.23      1.92       1.07       0.05
C2    1.81   0.14   1.11   -0.04   -0.02   0.01    5.11       -1.90      -1.14      0.09
C3    0.57   0.81   1.35   0.02    0.02    0.01    -2.16      -1.63      0.27       0.04
C4    -0.17  1.20   0.05   0.00    0.03    0.01    -0.13      -1.88      -0.15      0.03
N5    0.58   2.02   -0.75  -0.03   -0.03   -0.02   3.32       0.39       0.63       0.06
O6    -1.36  1.75   0.26   0.02    -0.02   -0.01   -2.10      0.68       0.96       0.03
O7    -0.39  -0.04  -0.75  -0.02   0.04    0.00    -0.21      -1.81      0.32       0.03
C8    -1.24  -1.02  -0.28  0.01    -0.04   0.02    1.32       1.84       -2.35      0.05
C9    -1.21  -2.23  -1.18  0.03    -0.01   -0.04   -2.35      -0.72      2.44       0.08
O10   -1.96  -0.81  0.64   0.00    0.00    -0.03   -0.97      -0.52      1.46       0.02
H11   3.85   -0.82  0.67   0.00    -0.01   -0.02   0.38       -0.22      -0.10      0.00
H12   0.66   1.70   1.91   -0.02   -0.02   0.01    0.34       0.86       0.58       0.01
H13   -0.09  0.09   1.94   0.00    -0.04   0.02    0.64       1.12       -0.86      0.03
H14   0.15   2.29   -1.59  0.02    0.00    -0.01   -1.02      0.29       -1.22      0.00
H15   1.52   1.62   -0.96  0.01    -0.01   -0.01   -1.18      0.48       0.36       0.01
H16   -1.96  1.10   0.70   -0.02   -0.01   0.01    0.88       0.51       -0.50      0.01
H17   -0.31  -2.76  -0.96  0.02    0.01    -0.03   0.60       -0.69      0.09       0.00
H18   -2.15  -2.83  -0.90  -0.04   0.00    0.00    1.71       0.68       -0.50      0.03
H19   -1.24  -1.99  -2.19  0.00    -0.03   0.01    0.04       0.59       -1.38      0.02

Sum of the work: 0.61 eV. Energy above the relaxed shape: 0.63 eV

C=C[C@H](CC(=O)O)S/C=C/[N+](=O)[O-]

atom  x (Å)  y (Å)  z (Å)  dx (Å)  dy (Å)  dz (Å)  Fx (eV/Å)  Fy (eV/Å)  Fz (eV/Å)  work (eV)
C1    1.73   1.20   -0.89  0.11    -0.03   0.00    -5.90      -0.94      1.46       0.31
C2    0.42   1.17   -0.36  -0.02   -0.06   -0.09   4.46       3.99       0.38       0.18
C3    -0.63  0.22   -0.48  -0.05   0.06    -0.03   -0.15      -1.00      -0.58      0.02
C4    -1.94  0.76   -1.04  -0.04   0.04    -0.06   -2.93      -1.50      1.64       0.02
C5    -1.92  1.15   -2.50  -0.15   0.03    -0.07   11.52      -10.04     3.63       1.14
O6    -1.02  0.61   -3.20  -0.04   -0.06   0.01    -2.58      1.65       0.05       0.00
O7    -2.69  1.99   -2.68  0.00    -0.06   0.08    -8.03      9.56       -5.92      0.52
S8    -0.88  -0.55  1.14   0.11    0.09    0.00    -0.25      -0.32      0.59       0.03
C9    0.69   -1.25  1.49   0.13    -0.02   -0.11   -13.88     -5.29      12.48      1.54
C10   0.78   -2.03  2.69   0.01    -0.04   0.01    4.03       2.84       -6.09      0.07
N11   2.16   -2.48  2.94   0.05    -0.04   -0.06   -6.83      -3.18      7.88       0.34
O12   2.94   -2.12  2.22   -0.09   0.00    -0.04   6.74       1.48       -4.30      0.22
O13   2.28   -3.18  4.09   0.06    -0.06   0.08    0.14       2.04       -3.81      0.21
H14   2.38   1.99   -0.82  0.04    -0.04   -0.08   1.22       1.62       0.60       0.03
H15   1.81   0.54   -1.67  -0.08   0.10    -0.09   1.11       -1.98      -1.82      0.06
H16   0.19   2.02   0.27   0.01    -0.01   -0.15   -0.05      -0.05      0.22       0.02
H17   -0.18  -0.54  -1.05  0.03    0.06    0.08    -0.42      -1.26      -1.26      0.09
H18   -2.78  -0.18  -1.10  -0.10   -0.14   -0.17   2.06       2.49       0.78       0.34
H19   -2.36  1.66   -0.37  -0.12   0.09    0.02    0.74       -2.13      -1.37      0.15
H20   -2.64  2.29   -3.66  -0.07   0.06    0.04    -0.29      -0.41      1.71       -0.03
H21   1.36   -1.04  1.00   -0.05   -0.08   0.02    12.47      3.63       -8.98      0.55
H22   0.12   -2.36  3.34   0.09    -0.03   -0.05   -3.19      -1.20      2.70       0.19

Sum of the work: 6.00 eV. Energy above the relaxed shape: 5.40 eV

C=C(C)c1cccc(CC(N)=O)c1

atom  x (Å)  y (Å)  z (Å)  dx (Å)  dy (Å)  dz (Å)  Fx (eV/Å)  Fy (eV/Å)  Fz (eV/Å)  work (eV)
C1    2.97   0.17   0.47   -0.01   -0.01   0.01    1.91       1.71       -0.30      0.02
C2    2.16   1.15   0.06   0.02    0.00    -0.02   0.15       0.03       0.36       0.00
C3    2.67   2.55   -0.20  0.02    0.01    0.01    0.24       -1.02      -1.30      0.01
C4    0.72   0.88   -0.10  0.03    -0.02   0.00    -1.45      0.87       -0.81      0.03
C5    -0.08  1.66   -0.99  -0.01   0.00    0.00    -0.06      -1.19      0.96       0.00
C6    -1.45  1.40   -1.15  -0.03   0.00    0.02    0.84       1.07       -0.96      0.02
C7    -2.09  0.40   -0.45  -0.05   0.01    0.00    2.34       -0.23      0.90       0.06
C8    -1.33  -0.36  0.47   -0.02   0.01    0.01    0.23       0.54       -0.40      0.00
C9    -1.98  -1.48  1.22   -0.01   0.01    0.00    0.57       -0.40      0.33       0.00
C10   -1.95  -2.86  0.54   0.00    0.00    -0.02   0.02       0.58       0.77       0.01
N11   -1.35  -2.95  -0.67  0.02    -0.01   -0.01   0.26       3.14       0.84       0.02
O12   -2.41  -3.81  1.12   0.01    0.02    0.00    -0.24      -0.45      -0.01      0.01
C13   0.04   -0.10  0.62   0.00    0.00    -0.01   -0.69      0.65       -1.10      -0.01
H14   4.06   0.38   0.60   0.03    -0.01   0.01    -1.16      -0.28      -0.07      0.02
H15   2.65   -0.82  0.61   0.00    0.01    -0.01   -0.47      -1.32      0.24       0.01
H16   2.08   3.25   0.34   0.01    -0.04   0.00    -0.60      0.78       0.46       0.02
H17   2.59   2.79   -1.29  0.02    0.01    -0.02   0.13       -0.07      0.88       0.01
H18   3.71   2.65   0.11   0.02    0.02    0.03    -0.04      -0.07      -0.10      0.00
H19   0.40   2.43   -1.56  0.00    -0.02   0.00    0.07       0.46       -0.38      0.00
H20   -1.97  2.00   -1.90  0.02    0.00    -0.03   -0.01      -0.30      0.43       0.01
H21   -3.09  0.20   -0.59  0.01    0.00    0.00    -1.89      -0.33      -0.24      0.01
H22   -3.01  -1.24  1.43   0.01    0.03    0.03    -0.45      -0.05      -0.06      0.00
H23   -1.50  -1.61  2.20   0.01    0.01    0.00    -0.11      -0.08      -0.45      0.00
H24   -0.98  -2.11  -1.11  0.01    0.02    0.01    -0.20      -0.48      0.20       0.00
H25   -1.34  -3.78  -1.13  0.02    0.05    -0.01   0.04       -2.56      -1.36      0.06
H26   0.61   -0.66  1.29   0.01    0.01    -0.07   0.57       -0.96      1.17       0.04

Sum of the work: 0.36 eV. Energy above the relaxed shape: 0.36 eV

CC(=O)/C=N/COC(F)(F)F

atom  x (Å)  y (Å)  z (Å)  dx (Å)  dy (Å)  dz (Å)  Fx (eV/Å)  Fy (eV/Å)  Fz (eV/Å)  work (eV)
C1    -3.06  -0.05  -0.51  -0.08   -0.02   0.01    5.69       1.68       -1.58      0.25
C2    -2.05  -0.74  0.41   0.00    0.00    0.00    -1.11      0.01       -0.08      0.00
O3    -2.43  -1.45  1.32   0.00    0.00    0.00    0.21       -0.12      0.17       0.00
C4    -0.57  -0.58  0.22   0.00    0.00    0.00    -0.12      0.17       -0.22      0.00
N5    -0.14  0.10   -0.77  0.00    0.00    0.00    -0.04      -0.01      0.03       0.00
C6    1.27   0.25   -0.98  0.00    0.00    0.00    0.01       -0.04      -0.01      0.00
O7    2.11   -0.41  -0.02  0.00    0.00    0.00    -0.01      -0.01      -0.02      0.00
C8    2.67   0.38   0.90   0.00    0.00    0.00    0.04       0.01       0.00       0.00
F9    3.33   -0.37  1.76   0.00    0.00    0.00    0.00       -0.01      0.01       0.00
F10   3.52   1.26   0.37   0.00    0.00    0.00    -0.01      0.00       0.00       0.00
F11   1.76   1.09   1.58   0.00    0.00    0.00    -0.02      0.01       0.00       0.00
H12   -2.84  1.05   -0.43  0.00    0.00    0.00    -0.54      -0.85      0.01       0.00
H13   -4.00  -0.30  -0.28  0.00    0.00    0.00    -3.46      -0.94      0.85       0.00
H14   -2.74  -0.29  -1.56  0.00    0.00    0.00    -0.61      0.08       0.80       0.00
H15   0.06   -1.07  0.95   0.00    0.00    0.00    -0.04      -0.02      0.02       0.00
H16   1.51   -0.19  -1.94  0.00    0.00    0.00    -0.01      0.00       0.01       0.00
H17   1.50   1.31   -1.00  0.00    0.00    0.00    0.00       0.03       0.00       0.00

Sum of the work: 0.25 eV. Energy above the relaxed shape: 0.25 eV